## Computed bond dissociation enthalpies (gas phase, 298.15 K, machine-learned potential, ±2 kJ/mol)

### BrC(CCCc1ccccc1)C1CO1

bond: radicals formed | bond dissociation enthalpy (kJ/mol)
C-Br: bromine atom, [Br] + [CH](CCCc1ccccc1)C1CO1 | 291
C-C: Br[CH]C1CO1 + [CH2]CCc1ccccc1 | 372
C-C: [CH2]C(Br)C1CO1 + [CH2]Cc1ccccc1 | 375
C-C: [CH2]CC(Br)C1CO1 + benzyl radical, [CH2]c1ccccc1 | 327
C-C: [CH2]CCC(Br)C1CO1 + phenyl radical, [c]1ccccc1 | 430
C-C: Br[CH]CCCc1ccccc1 + [CH]1CO1 | 398
C-H: Br[C](CCCc1ccccc1)C1CO1 + hydrogen atom, [H] | 402
C-H: BrC([CH]CCc1ccccc1)C1CO1 + hydrogen atom, [H] | 409
C-H: BrC(C[CH]Cc1ccccc1)C1CO1 + hydrogen atom, [H] | 417
C-H: BrC(CC[CH]c1ccccc1)C1CO1 + hydrogen atom, [H] | 373
C-H: BrC(CCCc1[c]cccc1)C1CO1 + hydrogen atom, [H] | 469
C-H: BrC(CCCc1c[c]ccc1)C1CO1 + hydrogen atom, [H] | 471
C-H: BrC(CCCc1cc[c]cc1)C1CO1 + hydrogen atom, [H] | 472
C-H: BrC(CCCc1ccccc1)[C]1CO1 + hydrogen atom, [H] | 438
C-H: BrC(CCCc1ccccc1)C1[CH]O1 + hydrogen atom, [H] | 436

### c1cc2nn[nH]c2cn1

C-H: [c]1cc2nn[nH]c2cn1 + hydrogen atom, [H] | 457
C-H: [c]1cncc2[nH]nnc12 + hydrogen atom, [H] | 483
N-H: c1cc2c(cn1)[N]N=N2 + hydrogen atom, [H] | 437
C-H: [c]1nccc2nn[nH]c12 + hydrogen atom, [H] | 445